**Conformers, computed (gas phase, atoms numbered as in the SMILES, hydrogens last, from a machine-learned potential, ±0.004 eV)**

CCCC[C@@H](Br)SC:

conformer: shape, energy above the lowest (eV)
1: C1-C2-C3-C4 -179°; C2-C3-C4-C5 177°; C3-C4-C5-Br6 65°; C4-C5-S7-C8 174°, 0.000
2: C1-C2-C3-C4 179°; C2-C3-C4-C5 179°; C3-C4-C5-Br6 -69°; C4-C5-S7-C8 168°, 0.004
3: C1-C2-C3-C4 -174°; C2-C3-C4-C5 -58°; C3-C4-C5-Br6 175°; C4-C5-S7-C8 173°, 0.013
4: C1-C2-C3-C4 57°; C2-C3-C4-C5 54°; C3-C4-C5-Br6 60°; C4-C5-S7-C8 173°, 0.014
5: C1-C2-C3-C4 -174°; C2-C3-C4-C5 -60°; C3-C4-C5-Br6 178°; C4-C5-S7-C8 -54°, 0.022

C=C[C@@H](COC)C[C@@H](C=C)CC(=O)O:

1: C1-C2-C3-C4 112°; C2-C3-C4-O5 -178°; C3-C4-O5-C6 179°; C2-C3-C7-C8 62°; C3-C7-C8-C9 66°, 0.000
2: C1-C2-C3-C4 110°; C2-C3-C4-O5 -178°; C3-C4-O5-C6 179°; C2-C3-C7-C8 57°; C3-C7-C8-C9 61°, 0.050
3: C1-C2-C3-C4 -113°; C2-C3-C4-O5 -58°; C3-C4-O5-C6 178°; C2-C3-C7-C8 71°; C3-C7-C8-C9 66°, 0.106
4: C1-C2-C3-C4 125°; C2-C3-C4-O5 68°; C3-C4-O5-C6 -178°; C2-C3-C7-C8 -176°; C3-C7-C8-C9 -180°, 0.119
5: C1-C2-C3-C4 110°; C2-C3-C4-O5 -64°; C3-C4-O5-C6 179°; C2-C3-C7-C8 62°; C3-C7-C8-C9 -81°, 0.140

C=C[C@H](CC(=O)O)C[C@@H](C=C)COC:

1: C1-C2-C3-C4 9°; C2-C3-C4-C5 66°; C3-C4-C5-O6 39°; C4-C5-O7-H21 -178°; C2-C3-C8-C9 -171°, 0.000
2: C1-C2-C3-C4 118°; C2-C3-C4-C5 63°; C3-C4-C5-O6 17°; C4-C5-O7-H21 -177°; C2-C3-C8-C9 -175°, 0.029
3: C1-C2-C3-C4 102°; C2-C3-C4-C5 64°; C3-C4-C5-O6 15°; C4-C5-O7-H21 -178°; C2-C3-C8-C9 -63°, 0.045
4: C1-C2-C3-C4 8°; C2-C3-C4-C5 167°; C3-C4-C5-O6 -10°; C4-C5-O7-H21 179°; C2-C3-C8-C9 68°, 0.068
5: C1-C2-C3-C4 9°; C2-C3-C4-C5 -82°; C3-C4-C5-O6 50°; C4-C5-O7-H21 -180°; C2-C3-C8-C9 -173°, 0.085

N/C=C(/C(F)F)C1CC1:

1: H10-N1-C2-C3 156°; C2-C3-C4-F5 116°; C2-C3-C7-C8 -133°, 0.000
2: H10-N1-C2-C3 -20°; C2-C3-C4-F5 12°; C2-C3-C7-C8 64°, 0.038
3: H10-N1-C2-C3 158°; C2-C3-C4-F5 121°; C2-C3-C7-C8 -40°, 0.135
4: H10-N1-C2-C3 159°; C2-C3-C4-F5 119°; C2-C3-C7-C8 32°, 0.200

18
N/C=C(/C(F)F)C1CC1 conformer 1, 0.000 eV
N -1.41 -1.96 0.06
C -0.16 -1.61 0.53
C 0.32 -0.36 0.58
C 1.64 -0.15 1.22
F 2.58 0.29 0.34
F 1.57 0.81 2.19
C -0.46 0.81 0.08
C 0.16 1.84 -0.81
C -0.85 0.88 -1.38
H -1.52 -2.90 -0.26
H -1.86 -1.27 -0.52
H 0.41 -2.43 0.93
H 2.03 -1.06 1.68
H -1.20 1.19 0.77
H 1.19 1.70 -1.09
H -0.14 2.86 -0.67
H -1.83 1.26 -1.63
H -0.47 0.10 -2.03

18
N/C=C(/C(F)F)C1CC1 conformer 2, 0.038 eV
N -1.58 -1.01 1.51
C -0.34 -1.34 1.00
C 0.23 -0.72 -0.04
C 1.53 -1.20 -0.59
F 1.86 -2.43 -0.10
F 2.56 -0.37 -0.23
C -0.42 0.43 -0.73
C -0.66 1.72 0.03
C 0.36 1.67 -1.07
H -1.91 -0.09 1.29
H -1.74 -1.28 2.47
H 0.14 -2.20 1.45
H 1.54 -1.26 -1.68
H -1.20 0.17 -1.44
H -0.29 1.77 1.04
H -1.58 2.26 -0.16
H 1.40 1.70 -0.77
H 0.13 2.17 -1.99

18
N/C=C(/C(F)F)C1CC1 conformer 3, 0.135 eV
N 0.56 -1.85 1.07
C 0.92 -0.51 1.13
C 0.42 0.52 0.43
C 0.96 1.86 0.77
F 1.54 2.45 -0.32
F -0.04 2.71 1.14
C -0.60 0.50 -0.65
C -0.64 -0.57 -1.71
C -1.73 -0.50 -0.68
H 1.26 -2.48 1.41
H 0.12 -2.17 0.23
H 1.65 -0.30 1.90
H 1.69 1.83 1.57
H -0.86 1.49 -1.00
H 0.09 -1.37 -1.66
H -0.87 -0.26 -2.72
H -2.70 -0.13 -1.00
H -1.77 -1.24 0.10

18
N/C=C(/C(F)F)C1CC1 conformer 4, 0.200 eV
N -1.07 1.24 1.46
C 0.25 1.11 1.04
C 0.72 0.32 0.07
C 2.18 0.39 -0.26
F 2.77 -0.82 -0.06
F 2.85 1.28 0.52
C -0.02 -0.64 -0.79
C -1.45 -0.43 -1.20
C -1.10 -1.55 -0.26
H -1.18 1.61 2.39
H -1.68 0.46 1.30
H 0.93 1.77 1.55
H 2.37 0.66 -1.30
H 0.61 -1.10 -1.55
H -1.97 0.43 -0.81
H -1.72 -0.70 -2.21
H -1.12 -2.56 -0.64
H -1.36 -1.47 0.78

N/C=C(\C(F)F)C1CC1:

1: H10-N1-C2-C3 156°; C2-C3-C4-F5 -14°; C2-C3-C7-C8 37°, 0.000
2: H10-N1-C2-C3 159°; C2-C3-C4-F5 6°; C2-C3-C7-C8 -107°, 0.004
3: H10-N1-C2-C3 156°; C2-C3-C4-F5 -93°; C2-C3-C7-C8 36°, 0.015
4: H10-N1-C2-C3 34°; C2-C3-C4-F5 172°; C2-C3-C7-C8 29°, 0.038

18
N/C=C(\C(F)F)C1CC1 conformer 1, 0.000 eV
N -0.97 -1.84 -1.79
C -0.14 -1.21 -0.88
C -0.44 -0.25 0.01
C -1.76 0.40 0.17
F -2.61 0.15 -0.88
F -2.41 -0.06 1.29
C 0.57 0.22 1.01
C 2.02 0.34 0.64
C 1.20 1.58 0.85
H -0.52 -2.23 -2.59
H -1.85 -1.40 -1.98
H 0.87 -1.60 -0.87
H -1.69 1.48 0.27
H 0.37 -0.07 2.03
H 2.31 0.10 -0.37
H 2.75 0.08 1.40
H 0.94 2.14 -0.04
H 1.37 2.17 1.73

18
N/C=C(\C(F)F)C1CC1 conformer 2, 0.004 eV
N 0.25 -2.66 -0.53
C 0.50 -1.30 -0.54
C -0.32 -0.28 -0.25
C -1.77 -0.39 0.05
F -2.19 -1.69 0.14
F -2.51 0.17 -0.96
C 0.17 1.13 -0.24
C 0.35 1.84 1.08
C 1.55 1.47 0.25
H 0.88 -3.22 -1.08
H -0.71 -2.95 -0.57
H 1.54 -1.06 -0.74
H -2.06 0.12 0.97
H -0.20 1.75 -1.04
H 0.18 1.26 1.98
H 0.08 2.88 1.14
H 2.17 0.66 0.61
H 2.08 2.26 -0.26

18
N/C=C(\C(F)F)C1CC1 conformer 3, 0.015 eV
N -2.65 -0.55 -0.36
C -1.30 -0.74 -0.15
C -0.39 0.12 0.34
C -0.68 1.54 0.67
F -0.41 2.36 -0.39
F -2.00 1.75 0.97
C 1.02 -0.29 0.57
C 1.71 -1.23 -0.37
C 2.11 0.22 -0.35
H -3.07 -1.13 -1.05
H -2.99 0.40 -0.34
H -0.97 -1.75 -0.38
H -0.10 1.90 1.52
H 1.32 -0.37 1.61
H 1.16 -1.58 -1.23
H 2.40 -1.95 0.05
H 1.79 0.83 -1.19
H 3.06 0.48 0.08

18
N/C=C(\C(F)F)C1CC1 conformer 4, 0.038 eV
N -0.88 1.42 -2.08
C -0.76 0.33 -1.22
C -0.33 0.40 0.04
C 0.01 1.75 0.59
F 0.26 1.70 1.92
F 1.15 2.25 -0.00
C -0.18 -0.78 0.93
C 0.11 -2.14 0.35
C 1.17 -1.40 1.12
H -0.19 2.14 -1.96
H -1.00 1.17 -3.05
H -1.09 -0.62 -1.63
H -0.77 2.49 0.42
H -0.81 -0.78 1.81
H 0.25 -2.22 -0.72
H -0.35 -2.99 0.82
H 1.99 -0.97 0.56
H 1.43 -1.75 2.11

O=C(Nc1cnc[nH]1)[C@@]12CCCCC[C@@H]1SSC2:

1: O1-C2-N3-C4 -5°; C2-N3-C4-C5 -176°; O1-C2-C9-C10 -52°; hydrogen bond N8-H···O1 2.04 Å, 0.000
2: O1-C2-N3-C4 -2°; C2-N3-C4-C5 179°; O1-C2-C9-C10 -108°; hydrogen bond N8-H···O1 2.04 Å, 0.021
3: O1-C2-N3-C4 -1°; C2-N3-C4-C5 178°; O1-C2-C9-C10 -109°; hydrogen bond N8-H···O1 2.04 Å, 0.021
4: O1-C2-N3-C4 -1°; C2-N3-C4-C5 180°; O1-C2-C9-C10 1°; hydrogen bond N8-H···O1 2.05 Å, 0.043
5: O1-C2-N3-C4 3°; C2-N3-C4-C5 178°; O1-C2-C9-C10 -130°; hydrogen bond N8-H···O1 2.05 Å, 0.117